**Computed bond dissociation enthalpy by substituent (gas phase, 298.15 K, ±2 kJ/mol)**

substituent: molecule | product | bond dissociation enthalpy (kJ/mol)
dimethylamino: CN(C)CC(O)CC#N | CN(C)CC([O])CC#N + [H] | 439.5
cyclopropyl: N#CCC(O)CC1CC1 | N#CCC([O])CC1CC1 + [H] | 447.9
methyl: CCC(O)CC#N | CCC([O])CC#N + [H] | 448.8
ethyl: CCCC(O)CC#N | CCCC([O])CC#N + [H] | 448.8
methylthio: CSCC(O)CC#N | CSCC([O])CC#N + [H] | 449.8
H: CC(O)CC#N | CC([O])CC#N + [H] | 449.9
phenyl: N#CCC(O)Cc1ccccc1 | N#CCC([O])Cc1ccccc1 + [H] | 450.4
vinyl: C=CCC(O)CC#N | C=CCC([O])CC#N + [H] | 451.3
hydroxymethyl: N#CCC(O)CCO | N#CCC([O])CCO + [H] | 454.0
methoxy: COCC(O)CC#N | COCC([O])CC#N + [H] | 454.1
fluoro: N#CCC(O)CF | N#CCC([O])CF + [H] | 455.7
ethynyl: C#CCC(O)CC#N | C#CCC([O])CC#N + [H] | 456.0
formyl: N#CCC(O)CC=O | N#CCC([O])CC=O + [H] | 456.5
acetoxy: CC(=O)OCC(O)CC#N | CC(=O)OCC([O])CC#N + [H] | 456.6
methoxycarbonyl: COC(=O)CC(O)CC#N | COC(=O)CC([O])CC#N + [H] | 457.1
cyano: N#CCC(O)CC#N | N#CCC([O])CC#N + [H] | 457.3
bromo: N#CCC(O)CBr | N#CCC([O])CBr + [H] | 458.6
carbamoyl: N#CCC(O)CC(N)=O | N#CCC([O])CC(N)=O + [H] | 458.8
carboxy: N#CCC(O)CC(=O)O | N#CCC([O])CC(=O)O + [H] | 459.8
nitro: N#CCC(O)C[N+](=O)[O-] | N#CCC([O])C[N+](=O)[O-] + [H] | 463.0

dimethylamino: CN(C)c1cccc(S(=O)(=O)NCO)c1 | CN(C)c1c[c]cc(S(=O)(=O)NCO)c1 + [H] | 471.5
aminomethyl: NCc1cccc(S(=O)(=O)NCO)c1 | NCc1c[c]cc(S(=O)(=O)NCO)c1 + [H] | 472.9
amino: Nc1cccc(S(=O)(=O)NCO)c1 | Nc1c[c]cc(S(=O)(=O)NCO)c1 + [H] | 473.0
cyclopropyl: O=S(=O)(NCO)c1cccc(C2CC2)c1 | O=S(=O)(NCO)c1c[c]cc(C2CC2)c1 + [H] | 473.1
isopropyl: CC(C)c1cccc(S(=O)(=O)NCO)c1 | CC(C)c1c[c]cc(S(=O)(=O)NCO)c1 + [H] | 473.1
methyl: Cc1cccc(S(=O)(=O)NCO)c1 | Cc1c[c]cc(S(=O)(=O)NCO)c1 + [H] | 473.3
acetamido: CC(=O)Nc1cccc(S(=O)(=O)NCO)c1 | CC(=O)Nc1c[c]cc(S(=O)(=O)NCO)c1 + [H] | 473.3
vinyl: C=Cc1cccc(S(=O)(=O)NCO)c1 | C=Cc1c[c]cc(S(=O)(=O)NCO)c1 + [H] | 473.8
methoxy: COc1cccc(S(=O)(=O)NCO)c1 | COc1c[c]cc(S(=O)(=O)NCO)c1 + [H] | 473.9
acetyl: CC(=O)c1cccc(S(=O)(=O)NCO)c1 | CC(=O)c1c[c]cc(S(=O)(=O)NCO)c1 + [H] | 474.3
bromo: O=S(=O)(NCO)c1cccc(Br)c1 | O=S(=O)(NCO)c1c[c]cc(Br)c1 + [H] | 474.5
acetoxy: CC(=O)Oc1cccc(S(=O)(=O)NCO)c1 | CC(=O)Oc1c[c]cc(S(=O)(=O)NCO)c1 + [H] | 474.7
ethynyl: C#Cc1cccc(S(=O)(=O)NCO)c1 | C#Cc1c[c]cc(S(=O)(=O)NCO)c1 + [H] | 474.9
formyl: O=Cc1cccc(S(=O)(=O)NCO)c1 | O=Cc1c[c]cc(S(=O)(=O)NCO)c1 + [H] | 475.1
methoxycarbonyl: COC(=O)c1cccc(S(=O)(=O)NCO)c1 | COC(=O)c1c[c]cc(S(=O)(=O)NCO)c1 + [H] | 475.4
carboxy: O=C(O)c1cccc(S(=O)(=O)NCO)c1 | O=C(O)c1c[c]cc(S(=O)(=O)NCO)c1 + [H] | 475.8
methylsulfonyl: CS(=O)(=O)c1cccc(S(=O)(=O)NCO)c1 | CS(=O)(=O)c1c[c]cc(S(=O)(=O)NCO)c1 + [H] | 476.1
trifluoromethyl: O=S(=O)(NCO)c1cccc(C(F)(F)F)c1 | O=S(=O)(NCO)c1c[c]cc(C(F)(F)F)c1 + [H] | 476.8
cyano: N#Cc1cccc(S(=O)(=O)NCO)c1 | N#Cc1c[c]cc(S(=O)(=O)NCO)c1 + [H] | 476.9
nitro: O=[N+]([O-])c1cccc(S(=O)(=O)NCO)c1 | O=[N+]([O-])c1c[c]cc(S(=O)(=O)NCO)c1 + [H] | 477.3